Reaction energies (calculated, gas phase, 298.15 K, ±0.02 to 0.05 eV)

reaction	type	heat of reaction (eV)
COCC=NCNC(C)=O + ClCl (chlorine) -> COCC=NCNC(=O)CCl + Cl (hydrogen chloride)	chlorination of a saturated carbon	-1.081
COCC=NCNC(C)=O + C (methane) -> C=NCNC(C)=O + CCOC	exchange of groups with methane	0.284
COCC=NCNC(C)=O + [H][H] (hydrogen) -> COCCNCNC(C)=O	hydrogenation of the C=N bond	-1.019
COCC=NCNC(C)=O + ClCl (chlorine) -> COCC=NC(Cl)NC(C)=O + Cl (hydrogen chloride)	chlorination of a saturated carbon	-1.296
COCC=NCNC(C)=O + C (methane) -> CC=NCNC(C)=O + COC (dimethyl ether)	exchange of groups with methane	0.148
COCC=NCNC(C)=O + O (water) -> CC(=O)O (acetic acid) + COCC=NCN	hydrolysis of the C(=O)-N bond	0.216
CC(O)CS(C)(=O)=O + ClCl (chlorine) -> CC(O)(Cl)CS(C)(=O)=O + Cl (hydrogen chloride)	chlorination of a saturated carbon	-1.478
CC(O)CS(C)(=O)=O + ClCl (chlorine) -> CC(O)C(Cl)S(C)(=O)=O + Cl (hydrogen chloride)	chlorination of a saturated carbon	-1.086
CC(O)CS(C)(=O)=O -> CC(=O)CS(C)(=O)=O + [H][H] (hydrogen)	loss of hydrogen from the alcohol	0.716
CC(O)CS(C)(=O)=O + C (methane) -> CC (ethane) + CS(=O)(=O)CCO	exchange of groups with methane	0.310
CC(O)CS(C)(=O)=O -> C=CCS(C)(=O)=O + O (water)	loss of water	0.599
CC(O)CS(C)(=O)=O -> CC=CS(C)(=O)=O + O (water)	loss of water	0.589
CC(C)CC(O)CCl + ClCl (chlorine) -> CC(C)CC(O)(Cl)CCl + Cl (hydrogen chloride)	chlorination of a saturated carbon	-1.387
CC(C)CC(O)CCl -> C=C(O)CC(C)C + Cl (hydrogen chloride)	loss of hydrogen chloride	0.438
CC(C)CC(O)CCl -> CC(C)CC=CCl + O (water)	loss of water	0.510
CC(C)CC(O)CCl + ClCl (chlorine) -> CC(C)CC(O)C(Cl)Cl + Cl (hydrogen chloride)	chlorination of a saturated carbon	-1.153
CC(C)CC(O)CCl -> CC(C)C=CCCl + O (water)	loss of water	0.510
CC(C)CC(O)CCl + O (water) -> CC(C)CC(O)CO + Cl (hydrogen chloride)	exchange of chlorine for hydroxyl	0.263
CC(C)CC(O)CCl -> CC(C)CC(=O)CCl + [H][H] (hydrogen)	loss of hydrogen from the alcohol	0.766
CC(C)CC(O)CCl + C (methane) -> CCC(C)C + OCCCl	exchange of groups with methane	0.317
CC(=O)NCNC(=O)OCCc1ccccc1 + O (water) -> CC(=O)NCNC(=O)O + OCCc1ccccc1 ((2-hydroxyethyl)benzene)	hydrolysis of the C(=O)-O bond	0.151
CC(=O)NCNC(=O)OCCc1ccccc1 + O (water) -> CC(=O)O (acetic acid) + NCNC(=O)OCCc1ccccc1	hydrolysis of the C(=O)-N bond	0.264
CC(=O)NCNC(=O)OCCc1ccccc1 + ClCl (chlorine) -> CC(=O)NCNC(=O)OCCc1cccc(Cl)c1 + Cl (hydrogen chloride)	chlorination of the aromatic ring	-1.308
CC(=O)NCNC(=O)OCCc1ccccc1 + ClCl (chlorine) -> CC(=O)NCNC(=O)OCC(Cl)c1ccccc1 + Cl (hydrogen chloride)	chlorination of a saturated carbon	-1.203
CC(=O)NCNC(=O)OCCc1ccccc1 + O[N+](=O)[O-] (nitric acid) -> CC(=O)NCNC(=O)OCCc1ccccc1[N+](=O)[O-] + O (water)	nitration of the aromatic ring with nitric acid	-1.311
CC(=O)NCNC(=O)OCCc1ccccc1 + ClCl (chlorine) -> CC(=O)NCNC(=O)OCCc1ccc(Cl)cc1 + Cl (hydrogen chloride)	chlorination of the aromatic ring	-1.313
CC(=O)NCNC(=O)OCCc1ccccc1 + C (methane) -> CCc1ccccc1 (ethylbenzene) + COC(=O)NCNC(C)=O	exchange of groups with methane	0.260
COc1coc(N)c1 + O[N+](=O)[O-] (nitric acid) -> COc1coc(N)c1[N+](=O)[O-] + O (water)	nitration of the aromatic ring with nitric acid	-1.373
COc1coc(N)c1 + ClCl (chlorine) -> Nc1cc(OCCl)co1 + Cl (hydrogen chloride)	chlorination of a saturated carbon	-1.305
COc1coc(N)c1 + ClCl (chlorine) -> COc1cc(N)oc1Cl + Cl (hydrogen chloride)	chlorination of the aromatic ring	-1.023
COc1coc(N)c1 + ClCl (chlorine) -> COc1coc(N)c1Cl + Cl (hydrogen chloride)	chlorination of the aromatic ring	-1.142
COc1coc(N)c1 + O[N+](=O)[O-] (nitric acid) -> COc1cc(N)oc1[N+](=O)[O-] + O (water)	nitration of the aromatic ring with nitric acid	-1.144
Oc1ncccc1F + O[N+](=O)[O-] (nitric acid) -> O=[N+]([O-])c1ccc(F)c(O)n1 + O (water)	nitration of the aromatic ring with nitric acid	-1.200
Oc1ncccc1F + O[N+](=O)[O-] (nitric acid) -> O=[N+]([O-])c1ccnc(O)c1F + O (water)	nitration of the aromatic ring with nitric acid	-0.905
Oc1ncccc1F + ClCl (chlorine) -> Oc1nccc(Cl)c1F + Cl (hydrogen chloride)	chlorination of the aromatic ring	-1.147
Oc1ncccc1F + ClCl (chlorine) -> Oc1ncc(Cl)cc1F + Cl (hydrogen chloride)	chlorination of the aromatic ring	-1.176